## Bond dissociation enthalpies of c1cnc2scnc2c1, calculated (gas phase, 298.15 K, from a machine-learned potential, ±0.02 eV)

bond,radicals formed,bond dissociation enthalpy (eV)
C-H,[c]1cnc2scnc2c1 + hydrogen atom ([H]),4.937
C-H,[c]1ccnc2scnc12 + hydrogen atom ([H]),4.935
C-H,[c]1nc2cccnc2s1 + hydrogen atom ([H]),4.759
C-H,[c]1ccc2ncsc2n1 + hydrogen atom ([H]),4.708